**Bond dissociation enthalpies, calculated (gas phase, 298.15 K, ±1.8 kJ/mol)**

**CC=NCC1CC1**

bond,radicals formed,bond dissociation enthalpy (kJ/mol)
C-N,CC=[N] + [CH2]C1CC1,303
C-H,CC=N[CH]C1CC1 + [H],350
C-C,[CH2]N=CC + [CH]1CC1,365
C-C,[CH3] + [CH]=NCC1CC1,380
C-H,[CH2]C=NCC1CC1 + [H],381
C-H,C[C]=NCC1CC1 + [H],405
C-H,CC=NC[C]1CC1 + [H],449
C-H,CC=NCC1[CH]C1 + [H],455

**CC=NCCN**

bond,radicals formed,bond dissociation enthalpy (kJ/mol)
C-C,[CH2]N=CC + [CH2]N,302
C-N,CC=[N] + [CH2]CN,321
C-N,[CH2]CN=CC + [NH2],365
C-H,CC=N[CH]CN + [H],366
C-H,[CH2]C=NCCN + [H],381
C-C,[CH3] + [CH]=NCCN,382
C-H,CC=NC[CH]N + [H],389
C-H,C[C]=NCCN + [H],407
N-H,CC=NCC[NH] + [H],422

**CC=NCCc1ccccc1**

bond,radicals formed,bond dissociation enthalpy (kJ/mol)
C-C,[CH2]N=CC + [CH2]c1ccccc1,282
C-N,CC=[N] + [CH2]Cc1ccccc1,321
C-H,CC=N[CH]Cc1ccccc1 + [H],366
C-H,CC=NC[CH]c1ccccc1 + [H],378
C-H,[CH2]C=NCCc1ccccc1 + [H],382
C-C,[CH3] + [CH]=NCCc1ccccc1,384
C-H,C[C]=NCCc1ccccc1 + [H],408
C-C,[CH2]CN=CC + [c]1ccccc1,436
C-H,CC=NCCc1[c]cccc1 + [H],470
C-H,CC=NCCc1c[c]ccc1 + [H],471
C-H,CC=NCCc1cc[c]cc1 + [H],472

**CC=NCN**

bond,radicals formed,bond dissociation enthalpy (kJ/mol)
C-N,CC=[N] + [CH2]N,295
C-N,[CH2]N=CC + [NH2],322
C-H,CC=N[CH]N + [H],330
C-C,[CH3] + [CH]=NCN,380
C-H,[CH2]C=NCN + [H],381
C-H,C[C]=NCN + [H],404
N-H,CC=NC[NH] + [H],423

**CC=NCNC(C)=O**

bond,radicals formed,bond dissociation enthalpy (kJ/mol)
C-N,CC=[N] + [CH2]NC(C)=O,295
C-H,CC=N[CH]NC(C)=O + [H],336
C-N,[CH2]N=CC + CC([NH])=O,359
C-C,CC=NCN[C]=O + [CH3],371
C-H,[CH2]C=NCNC(C)=O + [H],383
C-C,[CH3] + [CH]=NCNC(C)=O,391
C-N,CC=NC[NH] + C[C]=O,404
C-H,[CH2]C(=O)NCN=CC + [H],412
C-H,C[C]=NCNC(C)=O + [H],414
N-H,CC=NC[N]C(C)=O + [H],455

**CC=NCO**

bond,radicals formed,bond dissociation enthalpy (kJ/mol)
C-N,CC=[N] + [CH2]O,312
C-H,CC=N[CH]O + [H],331
C-O,[CH2]N=CC + [OH],357
C-H,[CH2]C=NCO + [H],381
C-C,[CH3] + [CH]=NCO,383
C-H,C[C]=NCO + [H],407
O-H,CC=NC[O] + [H],436